One bond to hydrogen stretched or pressed, calculated positions (Å) and forces (meV/Å, ±9). Atoms in the order of the SMILES, hydrogens last

molecule,bond,relaxed length (Å),length (Å),"force on H, away from its neighbour (meV/Å)",energy above the relaxed shape (meV)
COc1ccc(C#CCOC(F)(F)F)cc1,C4–H20,1.081,0.953,6625,374
C=CC[C@@H](O)[C@@H](O)CC(=C)C,C2–H14,1.086,1.194,-2711,164
C=C(C)C(=N)Cc1ccc(C#N)cc1,C1–H16,1.081,0.951,6697,382

COc1ccc(C#CCOC(F)(F)F)cc1

atom x y z Fx Fy Fz
C1 -1.141 3.586 -3.554 5 -8 22
O2 -1.669 2.330 -3.171 -15 -32 0
C3 -1.015 1.657 -2.193 104 28 82
C4 -1.558 0.418 -1.842 5244 2059 3029
C5 -0.967 -0.344 -0.855 76 50 20
C6 0.180 0.113 -0.191 11 -3 14
C7 0.784 -0.675 0.836 12 -11 23
C8 1.277 -1.351 1.707 -7 16 -24
C9 1.883 -2.154 2.760 12 9 41
O10 0.976 -2.390 3.858 25 22 -12
C11 0.242 -3.504 3.755 -7 -16 -9
F12 -0.592 -3.545 4.776 2 -9 12
F13 0.996 -4.613 3.783 -11 6 2
F14 -0.466 -3.560 2.624 -3 -1 -3
C15 0.713 1.350 -0.548 -14 -13 -5
C16 0.126 2.123 -1.546 11 14 4
H17 -1.137 4.284 -2.715 -3 2 3
H18 -0.129 3.484 -3.946 19 1 -6
H19 -1.796 3.960 -4.332 -16 4 -16
H20 -2.339 0.117 -2.297 -5431 -2121 -3147
H21 -1.388 -1.302 -0.585 -6 2 -3
H22 2.721 -1.625 3.206 -20 -16 -13
H23 2.243 -3.106 2.375 3 -3 -6
H24 1.595 1.713 -0.041 -2 2 -2
H25 0.563 3.076 -1.800 10 14 -2

C=CC[C@@H](O)[C@@H](O)CC(=C)C

atom x y z Fx Fy Fz
C1 2.441 1.982 0.525 -88 136 80
C2 1.359 2.387 -0.138 -1251 1920 881
C3 0.855 1.762 -1.400 -99 99 9
C4 -0.594 1.316 -1.298 13 -3 7
O5 -0.957 0.769 -2.551 -11 -4 -7
C6 -0.856 0.312 -0.182 -17 10 -5
O7 -2.244 0.006 -0.289 11 -16 8
C8 -0.010 -0.956 -0.287 18 7 23
C9 -0.397 -1.952 0.770 -21 -42 -17
C10 -1.175 -3.002 0.485 13 25 5
C11 0.095 -1.679 2.160 18 25 -7
H12 3.035 1.150 0.171 -4 -21 -27
H13 2.766 2.475 1.430 4 -9 -12
H14 0.735 3.314 0.284 1409 -2108 -959
H15 0.907 2.482 -2.220 0 -5 6
H16 1.480 0.914 -1.682 16 -4 20
H17 -1.220 2.191 -1.081 6 -1 2
H18 -1.834 0.392 -2.427 10 2 -5
H19 -0.661 0.805 0.776 3 3 4
H20 -2.394 -0.831 0.164 -7 9 -6
H21 -0.141 -1.378 -1.283 -1 -5 -9
H22 1.040 -0.683 -0.163 -10 -5 -6
H23 -1.479 -3.700 1.253 2 -3 -2
H24 -1.503 -3.196 -0.527 1 2 4
H25 1.187 -1.687 2.182 -11 -4 1
H26 -0.273 -2.419 2.867 -5 -7 4
H27 -0.217 -0.690 2.500 -1 -2 7

C=C(C)C(=N)Cc1ccc(C#N)cc1

atom x y z Fx Fy Fz
C1 -1.332 0.376 3.344 3318 -1288 -5399
C2 -1.823 0.732 2.151 82 -30 -129
C3 -3.141 1.434 2.015 36 -7 18
C4 -1.090 0.452 0.893 -17 7 9
N5 -1.636 0.815 -0.204 -7 9 2
C6 0.260 -0.246 0.999 14 7 -21
C7 0.934 -0.457 -0.324 6 21 16
C8 1.751 0.535 -0.868 -11 -11 11
C9 2.359 0.360 -2.103 22 49 -5
C10 2.147 -0.821 -2.814 -8 -35 -16
C11 2.780 -1.016 -4.087 4 -4 -6
N12 3.292 -1.178 -5.113 -9 8 11
C13 1.326 -1.819 -2.286 7 -17 -1
C14 0.726 -1.630 -1.049 2 -3 -11
H15 -0.385 -0.131 3.458 21 -2 -96
H16 -1.818 0.563 4.140 -3421 1322 5604
H17 -3.824 0.853 1.399 -3 -6 -1
H18 -3.586 1.594 2.995 -18 3 10
H19 -3.014 2.393 1.516 -3 -3 3
H20 -1.047 0.575 -1.000 8 -6 -11
H21 0.112 -1.207 1.495 -1 4 8
H22 0.904 0.347 1.652 -12 -10 -7
H23 1.913 1.453 -0.318 4 -5 -3
H24 2.995 1.128 -2.519 -11 -14 10
H25 1.168 -2.731 -2.842 -1 8 2
H26 0.092 -2.404 -0.640 -2 -1 -1